## Calculated conformers (gas phase, atoms numbered as in the SMILES, hydrogens last, ±0.4 kJ/mol)

### COC(=O)[C@@H]1CC[C@H]2CCOC[C@]2(N)C1

conformer: shape, relative energy (kJ/mol)
- 1: C1-O2-C3-O4 -1°; O2-C3-C5-C6 -72°; C12-C13-N14-H31 -75°; C3 on C5 equatorial; C9 on C8 equatorial; C12 on C13 equatorial; N14 on C13 axial; C7 on C8 equatorial; N14 on C13 axial; C15 on C13 equatorial, 0.0
- 2: C1-O2-C3-O4 1°; O2-C3-C5-C6 -156°; C12-C13-N14-H31 41°; C3 on C5 equatorial; C9 on C8 equatorial; C12 on C13 equatorial; N14 on C13 axial; C7 on C8 equatorial; N14 on C13 axial; C15 on C13 equatorial, 0.7
- 3: C1-O2-C3-O4 -1°; O2-C3-C5-C6 -81°; C12-C13-N14-H31 44°; C3 on C5 equatorial; C9 on C8 equatorial; C12 on C13 equatorial; N14 on C13 axial; C7 on C8 equatorial; N14 on C13 axial; C15 on C13 equatorial, 3.4
- 4: C1-O2-C3-O4 0°; O2-C3-C5-C6 61°; C12-C13-N14-H31 -76°; C3 on C5 equatorial; C9 on C8 equatorial; C12 on C13 equatorial; N14 on C13 axial; C7 on C8 equatorial; N14 on C13 axial; C15 on C13 equatorial, 3.9
- 5: C1-O2-C3-O4 -1°; O2-C3-C5-C6 38°; C12-C13-N14-H31 38°; C3 on C5 equatorial; C9 on C8 equatorial; C12 on C13 equatorial; N14 on C13 axial; C7 on C8 equatorial; N14 on C13 axial; C15 on C13 equatorial, 4.2

### COC(=O)[C@@H]1CC[C@@H]2CS[C@@H](C(C)(C)C)[C@@H]21

- 1: C1-O2-C3-O4 1°; O2-C3-C5-C6 -149°; S10-C11-C12-C13 -60°, 0.0
- 2: C1-O2-C3-O4 0°; O2-C3-C5-C6 28°; S10-C11-C12-C13 -177°, 5.8
- 3: C1-O2-C3-O4 6°; O2-C3-C5-C6 -163°; S10-C11-C12-C13 -57°, 8.0

### COC(=O)[C@@H]1CC[C@@H]2CS[C@@H](C(C)(C)C)[C@H]21

- 1: C1-O2-C3-O4 0°; O2-C3-C5-C6 -86°; S10-C11-C12-C13 -171°, 0.0
- 2: C1-O2-C3-O4 0°; O2-C3-C5-C6 90°; S10-C11-C12-C13 -55°, 3.6
- 3: C1-O2-C3-O4 1°; O2-C3-C5-C6 -156°; S10-C11-C12-C13 -165°, 6.7

### COC(=O)[C@@H]1CC[C@@H]2CS[C@H](C(C)(C)C)[C@@H]21

- 1: C1-O2-C3-O4 8°; O2-C3-C5-C6 -146°; S10-C11-C12-C13 64°, 0.0
- 2: C1-O2-C3-O4 -9°; O2-C3-C5-C6 40°; S10-C11-C12-C13 -179°, 3.1
- 3: C1-O2-C3-O4 2°; O2-C3-C5-C6 -105°; S10-C11-C12-C13 175°, 3.5
- 4: C1-O2-C3-O4 -2°; O2-C3-C5-C6 64°; S10-C11-C12-C13 66°, 14.6